# Tautomeric equilibria (computed, gas phase, 298.15 K, ±0.5 kcal/mol)

tautomer A: tautomer B | ΔH (A to B) (kcal/mol) | ΔG (A to B) (kcal/mol)
C=C1C=CC=C(N(C)C)N1: Cc1cccc(N(C)C)n1 | -26.3 | -27.2